## Reaction thermochemistry, computed (isolated molecules, 298.15 K, ±0.04 eV)

reaction	type	reaction enthalpy (eV)	Gibbs energy of reaction (eV)
CC(C)(CCl)c1cccc(OCC#N)c1 + Cl = CC(C)(C)c1cccc(OCC#N)c1 + ClCl	reverse of the chlorination of a saturated carbon	1.223	1.186